Geometry and vibrations (computed, isolated molecules, Å, at the energy minimum)

C=CCN(CCC(C)=O)c1nnc[nH]1, C9H14N4O:

Harmonic vibrations (cm^-1): 36, 44, 52, 83, 99, 122, 140, 145, 181, 245, 254, 308, 365, 389, 445, 469, 480, 541, 584, 604, 629, 687, 695, 743, 771, 821, 844, 902, 932, 943, 960, 966, 994, 1007, 1025, 1028, 1042, 1060, 1096, 1125, 1148, 1204, 1211, 1240, 1267, 1307, 1316, 1336, 1387, 1396, 1412, 1416, 1423, 1441, 1451, 1469, 1473, 1475, 1484, 1504, 1549, 1632, 1695, 1764, 3013, 3025, 3030, 3043, 3074, 3082, 3113, 3120, 3144, 3157, 3166, 3240, 3276, 3577
Zero-point energy: 610 kJ/mol
Entropy at 298.15 K (vibrations below 60 cm^-1 counted as 60): 498.6 J/(mol K)
Rotational constants (GHz): 0.958, 0.559, 0.440

28
C=CCN(CCC(C)=O)c1nnc[nH]1 C9H14N4O
C -1.0890 -0.8642 -2.0367
C -2.0798 -0.1693 -1.4834
C -2.0900 0.3488 -0.0730
N -0.8377 0.1475 0.6326
C -0.0415 1.3252 0.9329
C 0.8150 1.7402 -0.2501
C 1.9162 0.7480 -0.5531
C 2.5239 0.8160 -1.9237
O 2.2982 -0.0560 0.2748
C -0.7710 -0.9393 1.4736
N -1.7631 -1.7213 1.8177
N -1.2222 -2.7254 2.6157
C 0.0534 -2.4945 2.7131
N 0.4016 -1.3686 2.0177
H -0.1984 -1.1080 -1.4726
H -1.1638 -1.2299 -3.0501
H -2.9791 0.0334 -2.0549
H -2.8967 -0.1374 0.4799
H -2.3106 1.4195 -0.0828
H -0.6974 2.1540 1.2168
H 0.5966 1.1124 1.7878
H 0.2037 1.8775 -1.1441
H 1.2986 2.7026 -0.0529
H 2.7912 1.8436 -2.1700
H 3.3955 0.1723 -1.9835
H 1.7758 0.4954 -2.6506
H 0.7551 -3.0846 3.2746
H 1.3153 -1.0377 1.7444

CO[C@@H](O)/C=C/CCl, C5H9ClO2:

Harmonic vibrations (cm^-1): 44, 76, 103, 151, 159, 204, 295, 333, 383, 394, 456, 584, 693, 724, 857, 894, 949, 1003, 1049, 1091, 1112, 1164, 1186, 1188, 1232, 1279, 1283, 1324, 1333, 1405, 1440, 1482, 1493, 1499, 1523, 1726, 3018, 3021, 3091, 3098, 3153, 3153, 3166, 3199, 3804
Zero-point energy: 364 kJ/mol
Entropy at 298.15 K (vibrations below 60 cm^-1 counted as 60): 406.9 J/(mol K)
Rotational constants (GHz): 3.779, 0.631, 0.606

17
CO[C@@H](O)/C=C/CCl C5H9ClO2
C 2.1895 -1.1687 -1.2702
O 1.2375 -0.5718 -0.4065
C 0.0128 -0.3508 -1.0323
O -0.6304 -1.5542 -1.3891
C -0.8621 0.4616 -0.1273
C -0.5166 0.8707 1.0915
C -1.4397 1.6435 1.9634
Cl -1.8472 0.6974 3.4355
H 1.8564 -2.1502 -1.6049
H 2.3674 -0.5345 -2.1426
H 3.1092 -1.2662 -0.7025
H 0.1686 0.1620 -1.9873
H -0.8984 -1.9843 -0.5714
H -1.8476 0.6768 -0.5238
H 0.4645 0.6384 1.4827
H -0.9869 2.5636 2.3214
H -2.3771 1.8665 1.4633

CC(=O)N[C@@H](O)C(=O)OCCl, C5H8ClNO4:

Harmonic vibrations (cm^-1): 20, 32, 47, 74, 93, 100, 176, 218, 293, 340, 340, 396, 438, 484, 506, 534, 580, 648, 718, 761, 810, 848, 962, 1026, 1030, 1050, 1064, 1090, 1148, 1250, 1286, 1299, 1302, 1358, 1383, 1408, 1445, 1480, 1487, 1492, 1553, 1729, 1819, 3062, 3105, 3126, 3146, 3156, 3211, 3680, 3775
Zero-point energy: 373 kJ/mol
Entropy at 298.15 K (vibrations below 60 cm^-1 counted as 60): 466.0 J/(mol K)
Rotational constants (GHz): 2.180, 0.476, 0.452

19
CC(=O)N[C@@H](O)C(=O)OCCl C5H8ClNO4
C 2.0737 -1.8945 -1.3246
C 1.1308 -0.7771 -0.9829
O 0.0345 -0.6488 -1.5116
N 1.5348 0.1090 -0.0397
C 0.6161 1.1505 0.3527
O 0.3676 2.0688 -0.6572
C -0.6487 0.4836 0.9162
O -0.6176 -0.4453 1.6718
O -1.7733 1.1014 0.5062
C -2.9659 0.5532 1.0100
Cl -3.3465 1.2146 2.6132
H 3.0407 -1.7945 -0.8380
H 1.6136 -2.8314 -1.0174
H 2.2075 -1.9227 -2.4025
H 2.4174 0.0072 0.4236
H 1.0682 1.6980 1.1782
H -0.1144 1.5937 -1.3442
H -3.7533 0.8568 0.3340
H -2.8852 -0.5224 1.1122

C=C(C)CNC(=O)CC(C)(C)C, C10H19NO:

Harmonic vibrations (cm^-1): 25, 37, 48, 55, 110, 160, 176, 233, 257, 267, 280, 286, 304, 312, 356, 394, 396, 410, 429, 458, 483, 565, 632, 725, 741, 796, 840, 900, 911, 923, 946, 954, 955, 968, 990, 1012, 1056, 1058, 1064, 1088, 1107, 1167, 1227, 1257, 1278, 1283, 1318, 1326, 1363, 1386, 1401, 1404, 1416, 1430, 1455, 1478, 1483, 1485, 1492, 1495, 1497, 1504, 1509, 1515, 1526, 1548, 1708, 1737, 3020, 3022, 3028, 3032, 3036, 3048, 3085, 3094, 3096, 3099, 3100, 3105, 3108, 3110, 3132, 3140, 3142, 3231, 3652
Zero-point energy: 728 kJ/mol
Entropy at 298.15 K (vibrations below 60 cm^-1 counted as 60): 500.2 J/(mol K)
Rotational constants (GHz): 1.798, 0.448, 0.424

31
C=C(C)CNC(=O)CC(C)(C)C C10H19NO
C 1.7230 -1.7707 -3.6986
C 1.2614 -1.7035 -2.4484
C -0.0691 -2.2583 -2.0398
C 2.0829 -1.0669 -1.3609
N 1.4084 0.0718 -0.7661
C 1.1113 0.1419 0.5600
O 1.3906 -0.7551 1.3395
C 0.4029 1.4097 0.9905
C -0.9991 1.1734 1.5863
C -1.6786 2.5341 1.7251
C -1.8236 0.2891 0.6534
C -0.9028 0.5200 2.9630
H 1.1517 -2.2441 -4.4850
H 2.6901 -1.3627 -3.9602
H -0.5837 -2.7094 -2.8851
H -0.7039 -1.4758 -1.6231
H 0.0557 -3.0118 -1.2606
H 3.0537 -0.7644 -1.7554
H 2.2477 -1.7685 -0.5432
H 1.1547 0.8421 -1.3575
H 0.3146 2.0937 0.1426
H 1.0309 1.8955 1.7398
H -2.6590 2.4227 2.1896
H -1.8169 3.0076 0.7515
H -1.0847 3.2042 2.3486
H -1.8785 0.7165 -0.3503
H -2.8417 0.1886 1.0311
H -1.3929 -0.7100 0.5806
H -0.3598 1.1651 3.6558
H -1.9037 0.3580 3.3668
H -0.3816 -0.4327 2.9099

C(=C/[C@H]1CCSO1)/[C@@H]1C[C@@H]2CNCC[C@H]2CN1, C13H22N2OS:

Harmonic vibrations (cm^-1): 16, 49, 66, 78, 111, 131, 152, 177, 206, 226, 278, 314, 342, 358, 364, 406, 414, 444, 479, 497, 513, 534, 552, 587, 616, 700, 718, 735, 784, 795, 808, 831, 859, 875, 894, 905, 925, 939, 968, 989, 996, 1003, 1027, 1030, 1037, 1047, 1070, 1080, 1107, 1116, 1131, 1138, 1163, 1166, 1179, 1183, 1200, 1206, 1207, 1248, 1253, 1278, 1285, 1292, 1306, 1318, 1324, 1327, 1346, 1356, 1362, 1368, 1375, 1377, 1391, 1401, 1409, 1430, 1455, 1482, 1483, 1483, 1486, 1493, 1503, 1506, 1512, 1520, 1707, 2922, 2932, 2973, 2978, 2999, 3009, 3012, 3026, 3058, 3058, 3068, 3071, 3073, 3077, 3080, 3082, 3116, 3130, 3138, 3155, 3476, 3536
Zero-point energy: 908 kJ/mol
Entropy at 298.15 K (vibrations below 60 cm^-1 counted as 60): 526.7 J/(mol K)
Rotational constants (GHz): 0.975, 0.192, 0.174

39
C(=C/[C@H]1CCSO1)/[C@@H]1C[C@@H]2CNCC[C@H]2CN1 C13H22N2OS
C -1.2252 2.1159 0.1007
C -1.6306 2.3140 1.3591
C -1.0483 1.7255 2.6063
C -1.5215 2.3989 3.8854
C -1.1779 1.4490 5.0362
S -1.0561 -0.1885 4.2368
O -1.5255 0.3658 2.7262
C -0.1321 1.2524 -0.4560
C -0.7141 0.3477 -1.5563
C 0.3758 -0.5175 -2.1716
C -0.1518 -1.4667 -3.2347
N 0.9573 -2.2290 -3.7961
C 1.5983 -3.0648 -2.7863
C 2.1837 -2.1825 -1.6941
C 1.0991 -1.3059 -1.0820
C 1.6291 -0.3480 -0.0225
N 0.6044 0.5118 0.5595
H -1.7923 2.6264 -0.6720
H -2.4961 2.9509 1.5050
H 0.0413 1.6996 2.5626
H -2.6007 2.5386 3.8251
H -1.0493 3.3710 4.0207
H -1.9449 1.4458 5.8057
H -0.2149 1.6824 5.4828
H 0.5931 1.9197 -0.9413
H -1.1946 0.9589 -2.3257
H -1.4892 -0.2854 -1.1111
H 1.1126 0.1362 -2.6550
H -0.6338 -0.9054 -4.0367
H -0.9149 -2.1168 -2.7749
H 0.6260 -2.8058 -4.5570
H 0.8875 -3.7697 -2.3260
H 2.3812 -3.6500 -3.2678
H 2.6479 -2.8031 -0.9241
H 2.9629 -1.5501 -2.1279
H 0.3582 -1.9600 -0.6008
H 2.3941 0.2938 -0.4730
H 2.1095 -0.8998 0.7871
H -0.0483 -0.0548 1.0934

COc1ccc([C@@H](CN)CC(=O)O)cc1, C11H15NO3:

Harmonic vibrations (cm^-1): 26, 33, 47, 77, 98, 106, 152, 177, 197, 240, 248, 268, 286, 337, 394, 423, 450, 475, 484, 541, 558, 578, 642, 648, 678, 739, 756, 824, 829, 841, 845, 887, 948, 953, 973, 976, 1017, 1032, 1083, 1095, 1122, 1126, 1151, 1183, 1189, 1198, 1212, 1214, 1241, 1285, 1298, 1314, 1333, 1338, 1357, 1385, 1422, 1424, 1458, 1476, 1480, 1506, 1515, 1518, 1555, 1629, 1660, 1665, 1810, 3002, 3021, 3043, 3054, 3070, 3089, 3108, 3156, 3170, 3181, 3204, 3218, 3506, 3593, 3769
Zero-point energy: 659 kJ/mol
Entropy at 298.15 K (vibrations below 60 cm^-1 counted as 60): 516.1 J/(mol K)
Rotational constants (GHz): 0.916, 0.329, 0.279

30
COc1ccc([C@@H](CN)CC(=O)O)cc1 C11H15NO3
C -2.2776 2.6525 3.3847
O -1.2544 1.6783 3.4274
C -0.8017 1.2116 2.2321
C 0.2067 0.2482 2.2995
C 0.7283 -0.2901 1.1371
C 0.2678 0.1131 -0.1224
C 0.8312 -0.4871 -1.3874
C 2.3454 -0.2972 -1.4732
N 2.8388 -0.7429 -2.7744
C 0.4665 -1.9638 -1.5164
C -0.9981 -2.1602 -1.7793
O -1.7191 -1.3834 -2.3513
O -1.4417 -3.3497 -1.3217
C -0.7365 1.0700 -0.1687
C -1.2758 1.6257 0.9927
H -3.1738 2.2634 2.8981
H -2.5034 2.8948 4.4178
H -1.9451 3.5521 2.8640
H 0.5618 -0.0629 3.2715
H 1.5053 -1.0402 1.2146
H 0.3798 0.0363 -2.2343
H 2.5735 0.7502 -1.2504
H 2.8347 -0.9010 -0.7065
H 2.5366 -0.1034 -3.4978
H 3.8492 -0.7436 -2.7908
H 1.0107 -2.3979 -2.3581
H 0.7471 -2.5218 -0.6234
H -2.3747 -3.3982 -1.5654
H -1.1233 1.3833 -1.1295
H -2.0582 2.3642 0.9112